Reaction enthalpies from bond strengths, computed (gas phase, 298.15 K, bond dissociation enthalpies in kJ/mol, ±2 kJ/mol)

O=C(O)C(CO)CCCO + BrBr -> OCCCC(Br)CO + O=C(O)Br; broken C-C in O=C(O)C(CO)CCCO 384, Br-Br in BrBr 192; formed C-Br in OCCCC(Br)CO 301, C-Br in O=C(O)Br 288; ΔH 576 - 589 = -13 kJ/mol

CCN1CC([N+](=O)[O-])CC1=O + ClCl -> Cl + CC(Cl)N1CC([N+](=O)[O-])CC1=O; broken H-C in CCN1CC([N+](=O)[O-])CC1=O 389, Cl-Cl in ClCl 242; formed H-Cl in Cl 431, C-Cl in CC(Cl)N1CC([N+](=O)[O-])CC1=O 331; ΔH 631 - 762 = -131 kJ/mol

CCNc1cccc(Cc2ccccc2)c1 + Cl -> ClCNc1cccc(Cc2ccccc2)c1 + C; broken C-C in CCNc1cccc(Cc2ccccc2)c1 340, Cl-H in Cl 431; formed C-Cl in ClCNc1cccc(Cc2ccccc2)c1 330, C-H in C 438; ΔH 771 - 768 = 3 kJ/mol